Conformers of C[C@@H](CCC1CC1)OS(C)(=O)=O (calculated, gas phase, atoms numbered as in the SMILES, hydrogens last, ±0.1 kcal/mol)

conformer	shape	relative energy (kcal/mol)
1	C1-C2-C3-C4 -179°; C2-C3-C4-C5 60°; C3-C4-C5-C6 75°; C1-C2-O8-S9 99°; C2-O8-S9-C10 -177°	0.00
2	C1-C2-C3-C4 -178°; C2-C3-C4-C5 64°; C3-C4-C5-C6 77°; C1-C2-O8-S9 100°; C2-O8-S9-C10 -180°	0.01
3	C1-C2-C3-C4 -177°; C2-C3-C4-C5 180°; C3-C4-C5-C6 153°; C1-C2-O8-S9 103°; C2-O8-S9-C10 -175°	0.36
4	C1-C2-C3-C4 -176°; C2-C3-C4-C5 68°; C3-C4-C5-C6 -90°; C1-C2-O8-S9 79°; C2-O8-S9-C10 162°	0.43
5	C1-C2-C3-C4 -177°; C2-C3-C4-C5 178°; C3-C4-C5-C6 -154°; C1-C2-O8-S9 103°; C2-O8-S9-C10 -178°	0.44